## Computed tautomeric equilibria (isolated molecules, 298.15 K, machine-learned potential, ±0.5 kcal/mol)

tautomer A: tautomer B, ΔH (A to B) (kcal/mol), ΔG (A to B) (kcal/mol)
N#Cc1cc[nH]c(=N)c1: N#Cc1ccnc(N)c1, -14.0, -14.0
CC(C)(C)C1=CCC(=O)S1: CC(C)(C)c1ccc(O)s1, 6.4, 6.5
OC(O)=CCSSC[SiH3]: O=C(O)CCSSC[SiH3], -22.4, -22.8
OCC1C(O)=NC1c1ccc(Cl)cc1: O=C1NC(c2ccc(Cl)cc2)C1CO, -17.0, -16.8
OCC1=C(O)NC1c1ccc(Cl)cc1: O=C1NC(c2ccc(Cl)cc2)C1CO, -31.2, -30.8